Enthalpies of isomers, calculated (gas phase, 298.15 K)

C9H7BrF4 (±3 kJ/mol):

isomer: ΔH relative to the lowest isomer listed (kJ/mol)
Cc1cc(C(F)(F)F)c(F)c(C)c1Br: 0.0
F[C@@H](Br)Cc1ccc(C(F)(F)F)cc1: 6.1

C6H11NO (±1.5 kJ/mol):

COC[C@@H](C)CC#N: 60.1
CNC(=O)CC1CC1: 46.2
C=C(C)CNC(C)=O: 0.0
C=C(C)CC(=O)NC: 5.4
C=CCC(=O)NCC: 17.1

C13H17F3N2OS (±1.3 kJ/mol):

C=C(NO)[C@@]12CC[C@@](CC)(C(F)(F)F)C[C@H]1S[C@H]2C#N: 50.4
C=C(NO)[C@@]12CC[C@@](CC)(C(F)(F)F)C[C@@H]1S[C@@H]2C#N: 0.6
C=C(NO)[C@@]12CC[C@@](CC)(C(F)(F)F)C[C@@H]1S[C@H]2C#N: 0.0
C=C(NO)[C@@]12CC[C@](CC)(C(F)(F)F)C[C@@H]1S[C@@H]2C#N: 3.2

C7H9N3S (±2 kJ/mol):

CN(C)C#Cc1cc(N)sn1: 127.4
c1nnc2c(n1)CCCCS2: 0.0
CC(C)(N)C#Cc1ncns1: 44.8

C19H26N2O2 (±1.4 kJ/mol):

O=C(N[C@@H]1CCCc2ccccc21)N[C@H]1OC[C@@H]2CCCC[C@@H]21: 0.0
O=C(N[C@@H]1CCCc2ccccc21)N[C@H]1OC[C@H]2CCCC[C@H]21: 11.0
O=C(N[C@@H]1OC[C@@H]2CCCC[C@@H]21)N[C@@H]1CCCc2ccccc21: 11.2
O=C(N[C@@H]1CCCc2ccccc21)N[C@H]1OC[C@H]2CCCC[C@@H]21: 2.2

C12H22BrN2O4PS2 (±1.3 kJ/mol):

CP(C)[C@@H](C[C@@]1(Br)S[C@@H]1C(=O)[C@H]1CCC[C@H]1NO)S(N)(=O)=O: 12.6
CP(C)[C@@H](C[C@@]1(Br)S[C@@H]1C(=O)[C@@H]1CCC[C@@H]1NO)S(N)(=O)=O: 1.2
CP(C)[C@@H](C[C@@]1(Br)S[C@@H]1C(=O)[C@@H]1CCC[C@H]1NO)S(N)(=O)=O: 0.0
CP(C)[C@@H](C[C@@]1(Br)S[C@H]1C(=O)[C@@H]1CCC[C@@H]1NO)S(N)(=O)=O: 1.3